**Effects of one substituent, calculated (gas phase, 298.15 K, ±0.5 kcal/mol)**

Bond dissociation enthalpy:

{"substituent": "dimethylamino", "molecule": "CC(C)CNS(=O)(=O)CN(C)C", "product": "CC(C)C[NH] + CN(C)C[S](=O)=O", "bond_dissociation_enthalpy_kcal_per_mol": 66.1}
{"substituent": "amino", "molecule": "CC(C)CNS(=O)(=O)CN", "product": "CC(C)C[NH] + NC[S](=O)=O", "bond_dissociation_enthalpy_kcal_per_mol": 73.0}
{"substituent": "isopropyl", "molecule": "CC(C)CNS(=O)(=O)CC(C)C", "product": "CC(C)C[NH] + CC(C)C[S](=O)=O", "bond_dissociation_enthalpy_kcal_per_mol": 73.4}
{"substituent": "tert-butyl", "molecule": "CC(C)CNS(=O)(=O)CC(C)(C)C", "product": "CC(C)C[NH] + CC(C)(C)C[S](=O)=O", "bond_dissociation_enthalpy_kcal_per_mol": 73.6}
{"substituent": "methoxy", "molecule": "COCS(=O)(=O)NCC(C)C", "product": "COC[S](=O)=O + CC(C)C[NH]", "bond_dissociation_enthalpy_kcal_per_mol": 73.9}
{"substituent": "aminomethyl", "molecule": "CC(C)CNS(=O)(=O)CCN", "product": "CC(C)C[NH] + NCC[S](=O)=O", "bond_dissociation_enthalpy_kcal_per_mol": 74.2}
{"substituent": "ethyl", "molecule": "CCCS(=O)(=O)NCC(C)C", "product": "CCC[S](=O)=O + CC(C)C[NH]", "bond_dissociation_enthalpy_kcal_per_mol": 74.4}
{"substituent": "cyclopropyl", "molecule": "CC(C)CNS(=O)(=O)CC1CC1", "product": "CC(C)C[NH] + O=[S](=O)CC1CC1", "bond_dissociation_enthalpy_kcal_per_mol": 74.5}
{"substituent": "methyl", "molecule": "CCS(=O)(=O)NCC(C)C", "product": "CC[S](=O)=O + CC(C)C[NH]", "bond_dissociation_enthalpy_kcal_per_mol": 74.8}
{"substituent": "hydroxy", "molecule": "CC(C)CNS(=O)(=O)CO", "product": "CC(C)C[NH] + O=[S](=O)CO", "bond_dissociation_enthalpy_kcal_per_mol": 74.9}
{"substituent": "H", "molecule": "CC(C)CNS(C)(=O)=O", "product": "CC(C)C[NH] + C[S](=O)=O", "bond_dissociation_enthalpy_kcal_per_mol": 75.0}
{"substituent": "hydroxymethyl", "molecule": "CC(C)CNS(=O)(=O)CCO", "product": "CC(C)C[NH] + O=[S](=O)CCO", "bond_dissociation_enthalpy_kcal_per_mol": 75.1}
{"substituent": "vinyl", "molecule": "C=CCS(=O)(=O)NCC(C)C", "product": "C=CC[S](=O)=O + CC(C)C[NH]", "bond_dissociation_enthalpy_kcal_per_mol": 75.2}
{"substituent": "methylthio", "molecule": "CSCS(=O)(=O)NCC(C)C", "product": "CSC[S](=O)=O + CC(C)C[NH]", "bond_dissociation_enthalpy_kcal_per_mol": 75.3}
{"substituent": "acetoxy", "molecule": "CC(=O)OCS(=O)(=O)NCC(C)C", "product": "CC(=O)OC[S](=O)=O + CC(C)C[NH]", "bond_dissociation_enthalpy_kcal_per_mol": 75.3}
{"substituent": "acetamido", "molecule": "CC(=O)NCS(=O)(=O)NCC(C)C", "product": "CC(=O)NC[S](=O)=O + CC(C)C[NH]", "bond_dissociation_enthalpy_kcal_per_mol": 75.8}
{"substituent": "phenyl", "molecule": "CC(C)CNS(=O)(=O)Cc1ccccc1", "product": "CC(C)C[NH] + O=[S](=O)Cc1ccccc1", "bond_dissociation_enthalpy_kcal_per_mol": 75.9}
{"substituent": "ethynyl", "molecule": "C#CCS(=O)(=O)NCC(C)C", "product": "C#CC[S](=O)=O + CC(C)C[NH]", "bond_dissociation_enthalpy_kcal_per_mol": 76.1}
{"substituent": "mercapto", "molecule": "CC(C)CNS(=O)(=O)CS", "product": "CC(C)C[NH] + O=[S](=O)CS", "bond_dissociation_enthalpy_kcal_per_mol": 76.4}
{"substituent": "fluoro", "molecule": "CC(C)CNS(=O)(=O)CF", "product": "CC(C)C[NH] + O=[S](=O)CF", "bond_dissociation_enthalpy_kcal_per_mol": 76.5}
{"substituent": "benzyl", "molecule": "CC(C)CNS(=O)(=O)CCc1ccccc1", "product": "CC(C)C[NH] + O=[S](=O)CCc1ccccc1", "bond_dissociation_enthalpy_kcal_per_mol": 76.7}
{"substituent": "carbamoyl", "molecule": "CC(C)CNS(=O)(=O)CC(N)=O", "product": "CC(C)C[NH] + NC(=O)C[S](=O)=O", "bond_dissociation_enthalpy_kcal_per_mol": 76.9}
{"substituent": "trifluoromethyl", "molecule": "CC(C)CNS(=O)(=O)CC(F)(F)F", "product": "CC(C)C[NH] + O=[S](=O)CC(F)(F)F", "bond_dissociation_enthalpy_kcal_per_mol": 77.1}
{"substituent": "formyl", "molecule": "CC(C)CNS(=O)(=O)CC=O", "product": "CC(C)C[NH] + O=CC[S](=O)=O", "bond_dissociation_enthalpy_kcal_per_mol": 77.1}
{"substituent": "chloro", "molecule": "CC(C)CNS(=O)(=O)CCl", "product": "CC(C)C[NH] + O=[S](=O)CCl", "bond_dissociation_enthalpy_kcal_per_mol": 77.3}
{"substituent": "bromo", "molecule": "CC(C)CNS(=O)(=O)CBr", "product": "CC(C)C[NH] + O=[S](=O)CBr", "bond_dissociation_enthalpy_kcal_per_mol": 77.5}
{"substituent": "acetyl", "molecule": "CC(=O)CS(=O)(=O)NCC(C)C", "product": "CC(=O)C[S](=O)=O + CC(C)C[NH]", "bond_dissociation_enthalpy_kcal_per_mol": 77.6}
{"substituent": "carboxy", "molecule": "CC(C)CNS(=O)(=O)CC(=O)O", "product": "CC(C)C[NH] + O=C(O)C[S](=O)=O", "bond_dissociation_enthalpy_kcal_per_mol": 77.8}
{"substituent": "methoxycarbonyl", "molecule": "COC(=O)CS(=O)(=O)NCC(C)C", "product": "COC(=O)C[S](=O)=O + CC(C)C[NH]", "bond_dissociation_enthalpy_kcal_per_mol": 77.9}
{"substituent": "cyano", "molecule": "CC(C)CNS(=O)(=O)CC#N", "product": "CC(C)C[NH] + N#CC[S](=O)=O", "bond_dissociation_enthalpy_kcal_per_mol": 78.2}
{"substituent": "nitro", "molecule": "CC(C)CNS(=O)(=O)C[N+](=O)[O-]", "product": "CC(C)C[NH] + O=[N+]([O-])C[S](=O)=O", "bond_dissociation_enthalpy_kcal_per_mol": 79.1}
{"substituent": "methylsulfonyl", "molecule": "CC(C)CNS(=O)(=O)CS(C)(=O)=O", "product": "CC(C)C[NH] + CS(=O)(=O)C[S](=O)=O", "bond_dissociation_enthalpy_kcal_per_mol": 80.3}

{"substituent": "silyl", "molecule": "CC(C[SiH3])CC=O", "product": "C[C](C[SiH3])CC=O + [H]", "bond_dissociation_enthalpy_kcal_per_mol": 95.3}
{"substituent": "methylsulfonyl", "molecule": "CC(CC=O)CS(C)(=O)=O", "product": "C[C](CC=O)CS(C)(=O)=O + [H]", "bond_dissociation_enthalpy_kcal_per_mol": 95.6}
{"substituent": "acetyl", "molecule": "CC(=O)CC(C)CC=O", "product": "C[C](CC=O)CC(C)=O + [H]", "bond_dissociation_enthalpy_kcal_per_mol": 96.4}
{"substituent": "mercapto", "molecule": "CC(CS)CC=O", "product": "C[C](CS)CC=O + [H]", "bond_dissociation_enthalpy_kcal_per_mol": 96.4}
{"substituent": "4-methoxyphenyl", "molecule": "COc1ccc(CC(C)CC=O)cc1", "product": "COc1ccc(C[C](C)CC=O)cc1 + [H]", "bond_dissociation_enthalpy_kcal_per_mol": 96.5}
{"substituent": "isopropenyl", "molecule": "C=C(C)CC(C)CC=O", "product": "C=C(C)C[C](C)CC=O + [H]", "bond_dissociation_enthalpy_kcal_per_mol": 96.5}
{"substituent": "isopropyl", "molecule": "CC(C)CC(C)CC=O", "product": "C[C](CC=O)CC(C)C + [H]", "bond_dissociation_enthalpy_kcal_per_mol": 96.5}
{"substituent": "H", "molecule": "CC(C)CC=O", "product": "C[C](C)CC=O + [H]", "bond_dissociation_enthalpy_kcal_per_mol": 96.6}
{"substituent": "ethyl", "molecule": "CCCC(C)CC=O", "product": "CCC[C](C)CC=O + [H]", "bond_dissociation_enthalpy_kcal_per_mol": 96.7}
{"substituent": "methylthio", "molecule": "CSCC(C)CC=O", "product": "CSC[C](C)CC=O + [H]", "bond_dissociation_enthalpy_kcal_per_mol": 96.7}
{"substituent": "formyl", "molecule": "CC(CC=O)CC=O", "product": "C[C](CC=O)CC=O + [H]", "bond_dissociation_enthalpy_kcal_per_mol": 96.8}
{"substituent": "cyclopropyl", "molecule": "CC(CC=O)CC1CC1", "product": "C[C](CC=O)CC1CC1 + [H]", "bond_dissociation_enthalpy_kcal_per_mol": 97.0}
{"substituent": "acetamido", "molecule": "CC(=O)NCC(C)CC=O", "product": "C[C](CC=O)CNC(C)=O + [H]", "bond_dissociation_enthalpy_kcal_per_mol": 97.2}
{"substituent": "nitro", "molecule": "CC(CC=O)C[N+](=O)[O-]", "product": "C[C](CC=O)C[N+](=O)[O-] + [H]", "bond_dissociation_enthalpy_kcal_per_mol": 97.3}
{"substituent": "vinyl", "molecule": "C=CCC(C)CC=O", "product": "C=CC[C](C)CC=O + [H]", "bond_dissociation_enthalpy_kcal_per_mol": 97.3}
{"substituent": "ethynyl", "molecule": "C#CCC(C)CC=O", "product": "C#CC[C](C)CC=O + [H]", "bond_dissociation_enthalpy_kcal_per_mol": 97.8}
{"substituent": "cyano", "molecule": "CC(CC#N)CC=O", "product": "C[C](CC#N)CC=O + [H]", "bond_dissociation_enthalpy_kcal_per_mol": 98.9}

Proton affinity:

{"substituent": "nitro", "molecule": "O=[N+]([O-])c1cncc(O)c1", "product": "O=[N+]([O-])c1c[nH+]cc(O)c1", "proton_affinity_kcal_per_mol": 209.4}
{"substituent": "cyano", "molecule": "N#Cc1cncc(O)c1", "product": "N#Cc1c[nH+]cc(O)c1", "proton_affinity_kcal_per_mol": 209.7}
{"substituent": "trifluoromethyl", "molecule": "Oc1cncc(C(F)(F)F)c1", "product": "Oc1c[nH+]cc(C(F)(F)F)c1", "proton_affinity_kcal_per_mol": 213.8}
{"substituent": "methylsulfonyl", "molecule": "CS(=O)(=O)c1cncc(O)c1", "product": "CS(=O)(=O)c1c[nH+]cc(O)c1", "proton_affinity_kcal_per_mol": 214.8}
{"substituent": "formyl", "molecule": "O=Cc1cncc(O)c1", "product": "O=Cc1c[nH+]cc(O)c1", "proton_affinity_kcal_per_mol": 215.9}
{"substituent": "fluoro", "molecule": "Oc1cncc(F)c1", "product": "Oc1c[nH+]cc(F)c1", "proton_affinity_kcal_per_mol": 216.0}
{"substituent": "chloro", "molecule": "Oc1cncc(Cl)c1", "product": "Oc1c[nH+]cc(Cl)c1", "proton_affinity_kcal_per_mol": 217.0}
{"substituent": "bromo", "molecule": "Oc1cncc(Br)c1", "product": "Oc1c[nH+]cc(Br)c1", "proton_affinity_kcal_per_mol": 217.6}
{"substituent": "carboxy", "molecule": "O=C(O)c1cncc(O)c1", "product": "O=C(O)c1c[nH+]cc(O)c1", "proton_affinity_kcal_per_mol": 218.5}
{"substituent": "acetyl", "molecule": "CC(=O)c1cncc(O)c1", "product": "CC(=O)c1c[nH+]cc(O)c1", "proton_affinity_kcal_per_mol": 219.2}
{"substituent": "carbamoyl", "molecule": "NC(=O)c1cncc(O)c1", "product": "NC(=O)c1c[nH+]cc(O)c1", "proton_affinity_kcal_per_mol": 219.3}
{"substituent": "ethynyl", "molecule": "C#Cc1cncc(O)c1", "product": "C#Cc1c[nH+]cc(O)c1", "proton_affinity_kcal_per_mol": 220.7}
{"substituent": "mercapto", "molecule": "Oc1cncc(S)c1", "product": "Oc1c[nH+]cc(S)c1", "proton_affinity_kcal_per_mol": 221.0}
{"substituent": "methoxycarbonyl", "molecule": "COC(=O)c1cncc(O)c1", "product": "COC(=O)c1c[nH+]cc(O)c1", "proton_affinity_kcal_per_mol": 221.1}
{"substituent": "hydroxy", "molecule": "Oc1cncc(O)c1", "product": "Oc1c[nH+]cc(O)c1", "proton_affinity_kcal_per_mol": 222.1}
{"substituent": "H", "molecule": "Oc1cccnc1", "product": "Oc1ccc[nH+]c1", "proton_affinity_kcal_per_mol": 222.4}
{"substituent": "acetoxy", "molecule": "CC(=O)Oc1cncc(O)c1", "product": "CC(=O)Oc1c[nH+]cc(O)c1", "proton_affinity_kcal_per_mol": 223.6}
{"substituent": "vinyl", "molecule": "C=Cc1cncc(O)c1", "product": "C=Cc1c[nH+]cc(O)c1", "proton_affinity_kcal_per_mol": 224.3}
{"substituent": "methylthio", "molecule": "CSc1cncc(O)c1", "product": "CSc1c[nH+]cc(O)c1", "proton_affinity_kcal_per_mol": 224.8}
{"substituent": "methoxy", "molecule": "COc1cncc(O)c1", "product": "COc1c[nH+]cc(O)c1", "proton_affinity_kcal_per_mol": 225.3}
{"substituent": "methyl", "molecule": "Cc1cncc(O)c1", "product": "Cc1c[nH+]cc(O)c1", "proton_affinity_kcal_per_mol": 225.4}
{"substituent": "acetamido", "molecule": "CC(=O)Nc1cncc(O)c1", "product": "CC(=O)Nc1c[nH+]cc(O)c1", "proton_affinity_kcal_per_mol": 226.0}
{"substituent": "ethyl", "molecule": "CCc1cncc(O)c1", "product": "CCc1c[nH+]cc(O)c1", "proton_affinity_kcal_per_mol": 226.3}
{"substituent": "phenyl", "molecule": "Oc1cncc(-c2ccccc2)c1", "product": "Oc1c[nH+]cc(-c2ccccc2)c1", "proton_affinity_kcal_per_mol": 226.5}
{"substituent": "hydroxymethyl", "molecule": "OCc1cncc(O)c1", "product": "OCc1c[nH+]cc(O)c1", "proton_affinity_kcal_per_mol": 226.6}
{"substituent": "isopropyl", "molecule": "CC(C)c1cncc(O)c1", "product": "CC(C)c1c[nH+]cc(O)c1", "proton_affinity_kcal_per_mol": 227.0}
{"substituent": "cyclopropyl", "molecule": "Oc1cncc(C2CC2)c1", "product": "Oc1c[nH+]cc(C2CC2)c1", "proton_affinity_kcal_per_mol": 227.1}
{"substituent": "amino", "molecule": "Nc1cncc(O)c1", "product": "Nc1c[nH+]cc(O)c1", "proton_affinity_kcal_per_mol": 227.8}
{"substituent": "benzyl", "molecule": "Oc1cncc(Cc2ccccc2)c1", "product": "Oc1c[nH+]cc(Cc2ccccc2)c1", "proton_affinity_kcal_per_mol": 228.1}
{"substituent": "tert-butyl", "molecule": "CC(C)(C)c1cncc(O)c1", "product": "CC(C)(C)c1c[nH+]cc(O)c1", "proton_affinity_kcal_per_mol": 228.2}
{"substituent": "aminomethyl", "molecule": "NCc1cncc(O)c1", "product": "NCc1c[nH+]cc(O)c1", "proton_affinity_kcal_per_mol": 228.3}
{"substituent": "dimethylamino", "molecule": "CN(C)c1cncc(O)c1", "product": "CN(C)c1c[nH+]cc(O)c1", "proton_affinity_kcal_per_mol": 232.5}